# Conformers of O=C(Nc1cnn[nH]1)C1(F)CCCC1 (computed, isolated molecules, atoms numbered as in the SMILES, hydrogens last, ±0.4 kJ/mol)

conformer: shape, relative energy (kJ/mol)
1: O1-C2-N3-C4 0°; C2-N3-C4-C5 -180°; O1-C2-C9-F10 179°; hydrogen bond N8-H···O1 2.09 Å, 0.0
2: O1-C2-N3-C4 1°; C2-N3-C4-C5 -180°; O1-C2-C9-F10 180°; hydrogen bond N8-H···O1 2.10 Å, 1.2
3: O1-C2-N3-C4 0°; C2-N3-C4-C5 179°; O1-C2-C9-F10 -172°; hydrogen bond N8-H···O1 2.10 Å, 8.3
4: O1-C2-N3-C4 0°; C2-N3-C4-C5 -1°; O1-C2-C9-F10 180°, 20.1
5: O1-C2-N3-C4 1°; C2-N3-C4-C5 179°; O1-C2-C9-F10 5°; hydrogen bond N8-H···O1 2.11 Å, 30.4